Computed tautomeric equilibria (gas phase, 298.15 K, ±1.9 kJ/mol)

tautomer A	tautomer B	ΔH (A to B) (kJ/mol)	ΔG (A to B) (kJ/mol)	B at equilibrium (%)
O=C(O)Cc1cc(CF)[nH]n1	OC(O)=Cc1cc(CF)n[nH]1	79.7	80.4	<1
O=C(O)Cc1cc(CF)[nH]n1	O=C(O)Cc1cc(CF)n[nH]1	-6.9	-5.6	91
O=C(O)Cc1cc(CF)[nH]n1	O=C(O)C=C1C=C(CF)NN1	74.0	78.3	<1
O=C(O)Cc1cc(CF)[nH]n1	OC(O)=Cc1cc(CF)[nH]n1	55.8	59.1	<1
C=C(COC=CN)N(C)C	C=C(COCC=N)N(C)C	0.6	1.8	33
NCCC(=O)CC(N)=O	NCCC(=O)C=C(N)O	17.7	21.2	<1
NCCC(=O)CC(N)=O	NCCC(O)=CC(N)=O	2.5	-0.5	55
NCCC(=O)CC(N)=O	N=C(O)CC(=O)CCN	55.4	55.5	<1
NCCC(=O)CC(N)=O	NCC=C(O)C=C(N)O	92.4	96.9	<1